# Conformers, calculated (gas phase, atoms numbered as in the SMILES, hydrogens last, from a machine-learned potential, ±0.1 kcal/mol)

## CSC[C@H](C)[C@H]1CN[C@]2(C=O)CC[C@H]2C1

conformer	shape	energy above the lowest (kcal/mol)
1	C1-S2-C3-C4 -178°; S2-C3-C4-C5 68°; C3-C4-C6-C7 -175°; N8-C9-C10-O11 -17°; C4 on C6 equatorial; C10 on C9 axial; C12 on C9 equatorial; C13 on C14 equatorial	0.00
2	C1-S2-C3-C4 -77°; S2-C3-C4-C5 -74°; C3-C4-C6-C7 -77°; N8-C9-C10-O11 -16°; C4 on C6 equatorial; C10 on C9 axial; C12 on C9 equatorial; C13 on C14 equatorial	0.03
3	C1-S2-C3-C4 64°; S2-C3-C4-C5 -180°; C3-C4-C6-C7 60°; N8-C9-C10-O11 -15°; C4 on C6 equatorial; C10 on C9 axial; C12 on C9 equatorial; C13 on C14 equatorial	0.45
4	C1-S2-C3-C4 -76°; S2-C3-C4-C5 -67°; C3-C4-C6-C7 172°; N8-C9-C10-O11 -16°; C4 on C6 equatorial; C10 on C9 axial; C12 on C9 equatorial; C13 on C14 equatorial	0.56
5	C1-S2-C3-C4 -178°; S2-C3-C4-C5 -72°; C3-C4-C6-C7 -75°; N8-C9-C10-O11 -15°; C4 on C6 equatorial; C10 on C9 axial; C12 on C9 equatorial; C13 on C14 equatorial	0.57

## CSC[C@H](C)[C@H]1CN[C@]2(C=O)CC[C@@H]2C1

conformer	shape	energy above the lowest (kcal/mol)
1	C1-S2-C3-C4 -178°; S2-C3-C4-C5 68°; C3-C4-C6-C7 -173°; N8-C9-C10-O11 -6°	0.00
2	C1-S2-C3-C4 -179°; S2-C3-C4-C5 -68°; C3-C4-C6-C7 -67°; N8-C9-C10-O11 -6°	1.02
3	C1-S2-C3-C4 98°; S2-C3-C4-C5 -58°; C3-C4-C6-C7 177°; N8-C9-C10-O11 -7°	1.55
4	C1-S2-C3-C4 62°; S2-C3-C4-C5 -180°; C3-C4-C6-C7 68°; N8-C9-C10-O11 171°; C4 on C6 equatorial; C10 on C9 axial; C12 on C9 axial; C13 on C14 axial	2.39
5	C1-S2-C3-C4 96°; S2-C3-C4-C5 61°; C3-C4-C6-C7 178°; N8-C9-C10-O11 174°; C4 on C6 equatorial; C10 on C9 axial; C12 on C9 axial; C13 on C14 axial	2.42

## CSC[C@H](C)[C@H]1CN[C@@]2(C=O)CC[C@H]2C1

conformer	shape	energy above the lowest (kcal/mol)
1	C1-S2-C3-C4 61°; S2-C3-C4-C5 176°; C3-C4-C6-C7 60°; N8-C9-C10-O11 -13°	0.00
2	C1-S2-C3-C4 -97°; S2-C3-C4-C5 -173°; C3-C4-C6-C7 69°; N8-C9-C10-O11 -14°	0.43
3	C1-S2-C3-C4 -178°; S2-C3-C4-C5 69°; C3-C4-C6-C7 -172°; N8-C9-C10-O11 136°; C4 on C6 equatorial; C10 on C9 equatorial; C12 on C9 axial; C13 on C14 axial	0.58
4	C1-S2-C3-C4 -98°; S2-C3-C4-C5 69°; C3-C4-C6-C7 -170°; N8-C9-C10-O11 -13°	0.71
5	C1-S2-C3-C4 -73°; S2-C3-C4-C5 -69°; C3-C4-C6-C7 -72°; N8-C9-C10-O11 136°	0.88

## CSC[C@H](C)N(C(=O)N[C@H]1C[C@@H](C)[C@@H]2CC[C@H]21)c1cn[nH]n1

conformer	shape	energy above the lowest (kcal/mol)
1	C1-S2-C3-C4 69°; S2-C3-C4-C5 180°; C3-C4-N6-C7 -107°; C4-N6-C7-O8 -8°; N6-C7-N9-C10 -174°; hydrogen bond N9-H···N22 1.85 Å	0.00
2	C1-S2-C3-C4 63°; S2-C3-C4-C5 180°; C3-C4-N6-C7 -120°; C4-N6-C7-O8 -6°; N6-C7-N9-C10 179°; hydrogen bond N9-H···N22 1.87 Å	0.28
3	C1-S2-C3-C4 67°; S2-C3-C4-C5 -179°; C3-C4-N6-C7 -110°; C4-N6-C7-O8 -5°; N6-C7-N9-C10 -179°; hydrogen bond N9-H···N22 1.85 Å	0.29
4	C1-S2-C3-C4 -75°; S2-C3-C4-C5 -77°; C3-C4-N6-C7 57°; C4-N6-C7-O8 0°; N6-C7-N9-C10 180°; hydrogen bond N9-H···N22 1.93 Å	0.93
5	C1-S2-C3-C4 98°; S2-C3-C4-C5 -67°; C3-C4-N6-C7 60°; C4-N6-C7-O8 1°; N6-C7-N9-C10 -180°; hydrogen bond N9-H···N22 1.93 Å	1.54

## CSC[C@H](C)N(C(=O)N[C@H]1C[C@@H](C)[C@@H]2CC[C@@H]21)c1cn[nH]n1

conformer	shape	energy above the lowest (kcal/mol)
1	C1-S2-C3-C4 70°; S2-C3-C4-C5 175°; C3-C4-N6-C7 -96°; C4-N6-C7-O8 -21°; N6-C7-N9-C10 -169°	0.00
2	C1-S2-C3-C4 -80°; S2-C3-C4-C5 -76°; C3-C4-N6-C7 -84°; C4-N6-C7-O8 2°; N6-C7-N9-C10 178°; hydrogen bond N9-H···N22 2.03 Å	1.46
3	C1-S2-C3-C4 -180°; S2-C3-C4-C5 -178°; C3-C4-N6-C7 62°; C4-N6-C7-O8 -2°; N6-C7-N9-C10 -178°; hydrogen bond N9-H···N22 1.97 Å	1.76
4	C1-S2-C3-C4 76°; S2-C3-C4-C5 -163°; C3-C4-N6-C7 -110°; C4-N6-C7-O8 -157°; N6-C7-N9-C10 173°	1.88
5	C1-S2-C3-C4 65°; S2-C3-C4-C5 -179°; C3-C4-N6-C7 -115°; C4-N6-C7-O8 -5°; N6-C7-N9-C10 -179°; hydrogen bond N9-H···N22 1.84 Å	2.57

## CSC[C@H](C)OC(=O)n1nnc(C[Si](C)(C)C)c1Cl

conformer	shape	energy above the lowest (kcal/mol)
1	C1-S2-C3-C4 -91°; S2-C3-C4-C5 -178°; C3-C4-O6-C7 -153°; C4-O6-C7-O8 -3°; O6-C7-N9-N10 -8°	0.00
2	C1-S2-C3-C4 69°; S2-C3-C4-C5 175°; C3-C4-O6-C7 -102°; C4-O6-C7-O8 -8°; O6-C7-N9-N10 7°	0.27
3	C1-S2-C3-C4 -79°; S2-C3-C4-C5 -74°; C3-C4-O6-C7 -81°; C4-O6-C7-O8 -3°; O6-C7-N9-N10 -5°	0.63
4	C1-S2-C3-C4 -75°; S2-C3-C4-C5 -68°; C3-C4-O6-C7 -156°; C4-O6-C7-O8 2°; O6-C7-N9-N10 3°	1.29
5	C1-S2-C3-C4 95°; S2-C3-C4-C5 -66°; C3-C4-O6-C7 -156°; C4-O6-C7-O8 -1°; O6-C7-N9-N10 -4°	2.09